Dissociation curves, computed (isolated molecules, molecules kept rigid in the shapes that they have in contact, zero with the same shapes far apart, ±0.1 kcal/mol):

COCCC=N and methylamine, CN, N···H

distance (Å): energy (kcal/mol)
- 1.86: -2.4
- 2.06: -4.4
- 2.26: -4.9
- 2.46: -4.6
- 2.66: -4.1
- 2.96: -3.1
- 3.26: -2.4
- 3.76: -1.5
- 4.26: -0.9
- 5.26: -0.4
- 6.26: -0.2
- 8.26: -0.1

acetylene, C#C and acetone, CC(C)=O, H···O

- 1.78: -1.4
- 1.98: -3.3
- 2.18: -3.7
- 2.38: -3.5
- 2.58: -3.1
- 2.88: -2.4
- 3.18: -1.8
- 3.68: -1.1
- 4.18: -0.7
- 5.18: -0.3
- 6.18: -0.2
- 8.18: -0.1

CC/C=C/O and chlorobenzene, Clc1ccccc1, H···Cl

- 2.15: -3.0
- 2.35: -5.0
- 2.55: -5.5
- 2.75: -5.2
- 2.95: -4.6
- 3.25: -3.7
- 3.55: -2.8
- 4.05: -1.8
- 4.55: -1.1
- 5.55: -0.5
- 6.55: -0.3
- 8.55: -0.1

ethylene, C=C and hydrazine, NN, C···N

- 3.02: -1.0
- 3.22: -2.4
- 3.42: -2.7
- 3.62: -2.5
- 3.82: -2.2
- 4.12: -1.6
- 4.42: -1.2
- 4.92: -0.7
- 5.42: -0.4
- 6.42: -0.1
- 7.42: -0.1
- 9.42: 0.0